Computed enthalpies of homolysis (gas phase, 298.15 K, from a machine-learned potential, ±2 kJ/mol):

c1nc2c(o1)CSCC2

bond: radicals formed | enthalpy of homolysis (kJ/mol)
C-H: [c]1nc2c(o1)CSCC2 + hydrogen atom ([H]) | 496
C-H: [CH]1Cc2ncoc2CS1 + hydrogen atom ([H]) | 393
C-H: [CH]1CSCc2ocnc21 + hydrogen atom ([H]) | 374
C-H: [CH]1SCCc2ncoc21 + hydrogen atom ([H]) | 341

c1nc2c(s1)C1CCCCC1C2

C-H: [c]1nc2c(s1)C1CCCCC1C2 + hydrogen atom ([H]) | 465
C-H: [CH]1CCC2Cc3ncsc3C2C1 + hydrogen atom ([H]) | 417
C-H: [CH]1CCC2c3scnc3CC2C1 + hydrogen atom ([H]) | 415
C-H: [CH]1CCCC2Cc3ncsc3C12 + hydrogen atom ([H]) | 412
C-H: [CH]1CCCC2c3scnc3CC12 + hydrogen atom ([H]) | 410
C-H: c1nc2c(s1)C1CCCC[C]1C2 + hydrogen atom ([H]) | 396
C-H: [CH]1c2ncsc2C2CCCCC12 + hydrogen atom ([H]) | 376
C-H: c1nc2c(s1)[C]1CCCCC1C2 + hydrogen atom ([H]) | 343

c1nc2c(s1)CC2

C-H: [c]1nc2c(s1)CC2 + hydrogen atom ([H]) | 466
C-H: [CH]1Cc2scnc21 + hydrogen atom ([H]) | 398
C-H: [CH]1Cc2ncsc21 + hydrogen atom ([H]) | 385

c1nc2c(s1)CCCC2

C-H: [c]1nc2c(s1)CCCC2 + hydrogen atom ([H]) | 464
C-H: [CH]1CCc2ncsc2C1 + hydrogen atom ([H]) | 416
C-H: [CH]1CCc2scnc2C1 + hydrogen atom ([H]) | 414
C-H: [CH]1CCCc2scnc21 + hydrogen atom ([H]) | 368
C-H: [CH]1CCCc2ncsc21 + hydrogen atom ([H]) | 356